**Reaction thermochemistry (computed, isolated molecules, 298.15 K, ±3 kJ/mol)**

reaction,type,reaction enthalpy (kJ/mol)
CS(=O)(=O)CNC(=O)C(N)Br + methane (C) = CC(N)Br + CS(=O)(=O)CNC=O,exchange of groups with methane,28
CS(=O)(=O)CNC(=O)C(N)Br + hydrogen chloride (Cl) = CS(=O)(=O)CNC(=O)C(N)Cl + hydrogen bromide (Br),exchange of bromine for chlorine,16
CS(=O)(=O)CNC(=O)C(N)Br + ammonia (N) = CS(=O)(=O)CNC(=O)C(N)N + hydrogen bromide (Br),exchange of bromine for amino,8
CS(=O)(=O)CNC(=O)C(N)Br + chlorine (ClCl) = NC(Br)C(=O)NCS(=O)(=O)CCl + hydrogen chloride (Cl),chlorination of a saturated carbon,-86
CS(=O)(=O)CNC(=O)C(N)Br + chlorine (ClCl) = CS(=O)(=O)C(Cl)NC(=O)C(N)Br + hydrogen chloride (Cl),chlorination of a saturated carbon,-100
CS(=O)(=O)CNC(=O)C(N)Br + water (O) = CS(=O)(=O)CN + NC(Br)C(=O)O,hydrolysis of the C(=O)-N bond,33
CS(=O)(=O)CNC(=O)C(N)Br + methane (C) = CC(=O)NCS(C)(=O)=O + NCBr,exchange of groups with methane,15
CS(=O)(=O)CNC(=O)C(N)C(=O)O + methylamine (CN) = CNC(=O)C(N)C(=O)NCS(C)(=O)=O + water (O),condensation of the acid with methylamine,-40
CS(=O)(=O)CNC(=O)C(N)C(=O)O = CS(=O)(=O)CNC(=O)CN + carbon dioxide (O=C=O),loss of carbon dioxide,-19
CS(=O)(=O)CNC(=O)C(N)C(=O)O + methane (C) = acetic acid (CC(=O)O) + CS(=O)(=O)CNC(=O)CN,exchange of groups with methane,19
CS(=O)(=O)CNC(=O)C(N)C(=O)O + chlorine (ClCl) = NC(C(=O)O)C(=O)NCS(=O)(=O)CCl + hydrogen chloride (Cl),chlorination of a saturated carbon,-86
CS(=O)(=O)CNC(=O)C(N)C(=O)O + water (O) = CS(=O)(=O)CN + NC(C(=O)O)C(=O)O,hydrolysis of the C(=O)-N bond,34
CS(=O)(=O)CNC(=O)C(N)C(=O)O + methane (C) = CC(=O)NCS(C)(=O)=O + glycine (NCC(=O)O),exchange of groups with methane,27
CS(=O)(=O)CNC(=O)C(N)C(=O)O + chlorine (ClCl) = CS(=O)(=O)CNC(=O)C(N)(Cl)C(=O)O + hydrogen chloride (Cl),chlorination of a saturated carbon,-100
CS(=O)(=O)CNC(=O)C(N)C(=O)O + methanol (CO) = COC(=O)C(N)C(=O)NCS(C)(=O)=O + water (O),esterification with methanol,-13
CS(=O)(=O)CNC(=O)C(N)C(F)(F)F + water (O) = CS(=O)(=O)CN + NC(C(=O)O)C(F)(F)F,hydrolysis of the C(=O)-N bond,34
CS(=O)(=O)CNC(=O)C(N)C(F)(F)F + methane (C) = CC(F)(F)F + CS(=O)(=O)CNC(=O)CN,exchange of groups with methane,-7
CS(=O)(=O)CNC(=O)C(N)C(F)(F)F + methane (C) = CC(N)C(F)(F)F + CS(=O)(=O)CNC=O,exchange of groups with methane,21
CS(=O)(=O)CNC(=O)C(N)C(F)(F)F + chlorine (ClCl) = CS(=O)(=O)C(Cl)NC(=O)C(N)C(F)(F)F + hydrogen chloride (Cl),chlorination of a saturated carbon,-101
CS(=O)(=O)CNC(=O)C(N)C(F)(F)F + chlorine (ClCl) = NC(C(=O)NCS(=O)(=O)CCl)C(F)(F)F + hydrogen chloride (Cl),chlorination of a saturated carbon,-86
CS(=O)(=O)CNC(=O)C(N)C(N)=O + methane (C) = CC(N)C(N)=O + CS(=O)(=O)CNC=O,exchange of groups with methane,53
CS(=O)(=O)CNC(=O)C(N)C(N)=O + methane (C) = CC(=O)NCS(C)(=O)=O + NCC(N)=O,exchange of groups with methane,37
CS(=O)(=O)CNC(=O)C(N)C(N)=O + chlorine (ClCl) = NC(=O)C(N)C(=O)NCS(=O)(=O)CCl + hydrogen chloride (Cl),chlorination of a saturated carbon,-94
CS(=O)(=O)CNC(=O)C(N)C(N)=O + water (O) = CS(=O)(=O)CN + NC(=O)C(N)C(=O)O,hydrolysis of the C(=O)-N bond,30
CS(=O)(=O)CNC(=O)C(N)C(N)=O + chlorine (ClCl) = CS(=O)(=O)C(Cl)NC(=O)C(N)C(N)=O + hydrogen chloride (Cl),chlorination of a saturated carbon,-103
CS(=O)(=O)CNC(=O)C(N)C(N)=O + water (O) = CS(=O)(=O)CNC(=O)C(N)C(=O)O + ammonia (N),hydrolysis of the C(=O)-N bond,18
CS(=O)(=O)CNC(=O)C(N)C=O + methane (C) = CC(N)C=O + CS(=O)(=O)CNC=O,exchange of groups with methane,47
CS(=O)(=O)CNC(=O)C(N)C=O + hydrogen cyanide (C#N) = CS(=O)(=O)CNC(=O)C(N)C(O)C#N,addition of hydrogen cyanide to the carbonyl group,-62
CS(=O)(=O)CNC(=O)C(N)C=O + methylamine (CN) = CN=CC(N)C(=O)NCS(C)(=O)=O + water (O),imine formation with methylamine,-26
CS(=O)(=O)CNC(=O)C(N)C=O + methane (C) = acetaldehyde (CC=O) + CS(=O)(=O)CNC(=O)CN,exchange of groups with methane,21
CS(=O)(=O)CNC(=O)C(N)C=O + hydrogen peroxide (OO) = CS(=O)(=O)CNC(=O)C(N)C(=O)O + water (O),oxidation of the C(=O)-H group with hydrogen peroxide,-369
CS(=O)(=O)CNC(=O)C(N)C=O + chlorine (ClCl) = CS(=O)(=O)C(Cl)NC(=O)C(N)C=O + hydrogen chloride (Cl),chlorination of a saturated carbon,-103
CS(=O)(=O)CNC(=O)C(N)C=O + water (O) = CS(=O)(=O)CN + NC(C=O)C(=O)O,hydrolysis of the C(=O)-N bond,33
CS(=O)(=O)CNC(=O)C(N)C=O + hydrogen ([H][H]) = CS(=O)(=O)CNC(=O)C(N)CO,hydrogenation of the C=O bond,-84
CS(=O)(=O)CNC(=O)C(N)CN + water (O) = CS(=O)(=O)CN + NCC(N)C(=O)O,hydrolysis of the C(=O)-N bond,28
CS(=O)(=O)CNC(=O)C(N)CN + methane (C) = CC(N)C(=O)NCS(C)(=O)=O + methylamine (CN),exchange of groups with methane,26
CS(=O)(=O)CNC(=O)C(N)CN + methane (C) = CC(N)CN + CS(=O)(=O)CNC=O,exchange of groups with methane,49
CS(=O)(=O)CNC(=O)C(N)CN + chlorine (ClCl) = NCC(N)C(=O)NCS(=O)(=O)CCl + hydrogen chloride (Cl),chlorination of a saturated carbon,-93
CS(=O)(=O)CNC(=O)C(N)CN + chlorine (ClCl) = CS(=O)(=O)CNC(=O)C(N)C(N)Cl + hydrogen chloride (Cl),chlorination of a saturated carbon,-133
CS(=O)(=O)CNC(=O)C(N)Cl + methane (C) = CC(=O)NCS(C)(=O)=O + NCCl,exchange of groups with methane,8
CS(=O)(=O)CNC(=O)C(N)Cl + methane (C) = CC(N)Cl + CS(=O)(=O)CNC=O,exchange of groups with methane,19
CS(=O)(=O)CNC(=O)C(N)Cl + chlorine (ClCl) = CS(=O)(=O)C(Cl)NC(=O)C(N)Cl + hydrogen chloride (Cl),chlorination of a saturated carbon,-98
CS(=O)(=O)CNC(=O)C(N)Cl + water (O) = CS(=O)(=O)CN + NC(Cl)C(=O)O,hydrolysis of the C(=O)-N bond,28
CS(=O)(=O)CNC(=O)C(N)Cl + water (O) = CS(=O)(=O)CNC(=O)C(N)O + hydrogen chloride (Cl),exchange of chlorine for hydroxyl,-6
CS(=O)(=O)CNC(=O)C(N)Cl + chlorine (ClCl) = CS(=O)(=O)CNC(=O)C(N)(Cl)Cl + hydrogen chloride (Cl),chlorination of a saturated carbon,-113
CS(=O)(=O)CNC(=O)C(N)N + chlorine (ClCl) = CS(=O)(=O)C(Cl)NC(=O)C(N)N + hydrogen chloride (Cl),chlorination of a saturated carbon,-98
CS(=O)(=O)CNC(=O)C(N)N + chlorine (ClCl) = NC(N)C(=O)NCS(=O)(=O)CCl + hydrogen chloride (Cl),chlorination of a saturated carbon,-91
CS(=O)(=O)CNC(=O)C(N)N + methane (C) = CC(N)N + CS(=O)(=O)CNC=O,exchange of groups with methane,47
CS(=O)(=O)CNC(=O)C(N)N + methane (C) = CC(=O)NCS(C)(=O)=O + NCN,exchange of groups with methane,34
CS(=O)(=O)CNC(=O)C(N)N + water (O) = CS(=O)(=O)CN + NC(N)C(=O)O,hydrolysis of the C(=O)-N bond,35